Reaction enthalpies from bond strengths, calculated (gas phase, 298.15 K, bond dissociation enthalpies in kJ/mol, ±2 kJ/mol):

CSCNC(=O)OCC(C)=O + methane, C -> CC(=O)COC(C)=O + CSCN; broken C-N in CSCNC(=O)OCC(C)=O 438.8, C-H in methane, C 438.0; formed C-C in CC(=O)COC(C)=O 402.0, N-H in CSCN 420.9; ΔH 876.8 - 822.9 = 53.9 kJ/mol

CSCNC(=O)OCC(C)C + chloromethane, CCl -> CCOC(=O)NCSC + CC(C)Cl; broken C-C in CSCNC(=O)OCC(C)C 371.1, C-Cl in chloromethane, CCl 349.7; formed C-C in CCOC(=O)NCSC 377.8, C-Cl in CC(C)Cl 356.8; ΔH 720.8 - 734.6 = -13.8 kJ/mol

CSCNC(=O)OCCN + hydrogen peroxide, OO -> CSCNC(=O)O + NCCOO; broken C-O in CSCNC(=O)OCCN 415.4, O-O in hydrogen peroxide, OO 209.5; formed C-O in CSCNC(=O)O 457.0, O-O in NCCOO 189.8; ΔH 624.9 - 646.8 = -21.9 kJ/mol